## Vibrations of CO[C@H](O)CC1CSCSC1, C7H14O2S2, calculated (isolated molecules, harmonic)

Frequencies (harmonic, cm-1): 26, 63, 90, 135, 149, 171, 190, 254, 257, 291, 301, 320, 342, 372, 405, 525, 562, 596, 689, 747, 758, 792, 806, 826, 853, 908, 956, 1040, 1065, 1074, 1100, 1112, 1129, 1169, 1187, 1191, 1194, 1212, 1230, 1259, 1281, 1286, 1324, 1350, 1375, 1389, 1413, 1435, 1453, 1455, 1469, 1478, 1483, 1498, 1522, 3016, 3018, 3019, 3022, 3033, 3046, 3073, 3086, 3096, 3097, 3106, 3129, 3153, 3812
Zero-point energy: 131.9 kcal/mol
Entropy at 298.15 K (vibrations below 60 cm^-1 counted as 60): 465.1 J/(mol K)
Rotational constants (GHz): 1.536, 0.415, 0.367